Geometry (calculated, gas phase, Å, at the energy minimum)

**O=C(O)[C@@H]1CCCC[C@@]2(C(=O)O)NCCC[C@@H]12, C12H19NO4**

Rotational constants (GHz): 0.666, 0.440, 0.331

36
C12H19NO4
O -0.84 0.73 3.35
H 0.99 1.03 -3.07
H -0.40 3.68 -0.04
C -0.46 0.38 0.99
H 0.92 2.63 0.42
H 1.57 0.37 0.35
C 0.98 1.14 -1.98
H -0.72 2.44 -2.16
H 2.02 1.20 -1.67
H 1.79 -2.09 0.11
H -0.66 -0.23 -1.57
C 0.69 -0.23 0.16
H 0.71 -2.80 -3.14
O 1.21 1.12 2.59
O 2.26 -1.44 -2.23
H 1.37 -1.54 1.71
H -0.00 -3.52 1.10
C 0.25 2.43 -1.64
C 0.41 -0.15 -1.36
H -0.94 -1.86 2.63
H -2.24 -2.44 1.60
C -1.30 -1.88 1.60
C 0.08 0.76 2.39
N -1.62 -0.50 1.20
H -0.65 -2.66 -0.30
C -1.03 1.69 0.42
C 0.99 -1.64 0.69
C -0.25 -2.53 0.71
C -0.01 2.67 -0.15
H -1.62 2.16 1.21
H -2.19 -0.50 0.37
H -1.75 1.43 -0.37
H 0.83 3.25 -2.05
O 0.18 -2.14 -2.67
C 1.07 -1.29 -2.11
H -1.64 0.36 2.92

**O=C(O)[C@@H]1CCCC[C@]2(C(=O)O)NCCC[C@@H]12, C12H19NO4**

Rotational constants (GHz): 0.648, 0.452, 0.338

36
C12H19NO4
N 0.49 -0.18 -2.22
C 0.15 -1.93 -0.61
C 2.38 -0.97 0.96
H -1.12 -0.58 1.71
C -0.83 -0.17 -2.86
H -2.31 -0.58 -0.56
H 2.05 0.86 -0.15
H -0.69 0.09 -3.91
C -0.51 0.50 -0.05
H 2.58 -0.50 -1.11
O 0.65 -2.69 -1.60
C 1.51 -0.82 2.21
H 0.97 0.69 -2.40
C -1.90 0.43 -0.70
C 0.48 -0.44 -0.77
H 0.40 0.62 3.33
H -1.75 3.30 2.06
C -1.54 1.45 2.00
H -2.58 1.12 -0.20
H 2.17 -0.86 3.09
H -2.80 0.66 -2.65
H 0.84 -1.67 2.30
H 1.25 1.33 1.97
C 0.68 0.45 2.28
H 3.39 -0.62 1.17
O -0.44 -2.42 0.31
C 1.92 -0.22 -0.29
H -0.11 1.51 -0.25
H 2.48 -2.03 0.72
H -1.50 1.80 -2.31
C -0.63 0.37 1.48
H -1.22 -1.19 -2.84
H 0.98 -2.04 -2.26
C -1.82 0.76 -2.18
O -2.52 1.28 2.69
O -1.13 2.69 1.65

**O=C(O)[C@@H]1CCCC[C@]2(C(=O)O)NCCC[C@H]12, C12H19NO4**

Rotational constants (GHz): 0.716, 0.452, 0.357

36
C12H19NO4
C -0.05 -0.11 0.96
O 0.40 -0.28 3.32
H -2.00 -0.66 -3.60
H 2.00 -1.86 0.47
H 1.51 0.93 -0.03
O -2.05 -0.14 -1.42
C 0.34 0.26 -1.65
H -1.44 1.74 3.02
H -0.79 3.63 1.37
H 0.40 2.89 -0.67
C -1.49 1.68 1.94
N -1.36 0.26 1.52
H -1.01 -1.78 0.01
H -2.49 2.00 1.64
H 2.35 -0.45 -1.67
H -1.19 2.15 -0.64
C 0.44 0.79 -0.21
H 1.07 -3.34 0.33
C 0.96 -0.03 2.13
H 0.50 2.54 1.86
C -0.23 2.17 -0.13
H 0.58 1.12 -2.28
H -0.39 -2.11 1.60
C -0.15 -1.62 0.66
H -2.05 0.05 0.81
O -1.08 -0.45 -3.40
H 1.92 -2.86 -1.85
H 0.19 -2.60 -1.88
C 1.38 -0.81 -2.03
H -0.55 -0.36 3.14
O 2.14 0.16 2.00
H 1.44 -0.86 -3.11
C -1.05 -0.13 -2.09
C 1.13 -2.21 -1.48
C -0.45 2.59 1.31
C 1.08 -2.29 0.04

**O=C(O)[C@@H]1CCCC[C@@H]2CCCO[C@@H]21, C11H18O3**

Rotational constants (GHz): 1.015, 0.586, 0.451

32
C11H18O3
C 0.62 -0.22 2.06
H -1.78 0.94 -2.66
H -1.93 -1.35 -1.68
C -0.88 0.43 -2.32
H 0.69 -1.29 1.87
H 1.14 1.60 1.04
H -0.87 1.22 2.60
H 1.53 0.33 -1.22
C -0.83 0.17 2.31
C -1.79 -0.06 1.15
H -0.09 0.68 -3.03
H 1.02 -1.55 -2.44
C 2.78 0.31 0.92
C -1.08 -1.08 -2.31
O 3.46 -0.15 0.04
O 0.49 -1.26 -0.48
C 0.74 0.14 -0.48
H -2.60 0.94 -0.56
C -1.69 0.99 0.04
H -1.17 -0.41 3.17
C -0.49 0.95 -0.93
H -2.81 -0.01 1.54
H -1.71 1.97 0.52
H -0.13 1.97 -1.06
H 4.27 0.56 2.01
H -1.66 -1.07 0.75
H 0.05 -2.82 -1.67
H 1.20 -0.01 2.96
O 3.32 0.72 2.09
C 0.17 -1.74 -1.77
C 1.29 0.52 0.89
H -1.28 -1.45 -3.32